Proton affinities, computed (gas phase, 298.15 K, ±3 kJ/mol)

CNc1cc(F)c2nc(S(C)(=O)=O)ccc2c1OC(F)(F)F

| ion formed | atom | proton affinity (kJ/mol) |
| --- | --- | --- |
| CNc1cc(F)c2[nH+]c(S(C)(=O)=O)ccc2c1OC(F)(F)F | N | 930 |
| CNc1cc(F)c2nc(S(C)(=O)=[OH+])ccc2c1OC(F)(F)F | O | 868 |
| C[NH2+]c1cc(F)c2nc(S(C)(=O)=O)ccc2c1OC(F)(F)F | N | 860 |

CNc1cc(F)cc(NC(=O)c2ccccc2)c1

| ion formed | atom | proton affinity (kJ/mol) |
| --- | --- | --- |
| CNc1cc(F)cc(NC(=[OH+])c2ccccc2)c1 | O | 919 |
| C[NH2+]c1cc(F)cc(NC(=O)c2ccccc2)c1 | N | 915 |